## Conformers, computed (isolated molecules, atoms numbered as in the SMILES, hydrogens last, from a machine-learned potential, ±0.1 kcal/mol)

### C=C[C@@H](Cl)OC/C=C\c1ccc(F)cc1

conformer: shape, relative energy (kcal/mol)
- 1: C1-C2-C3-Cl4 109°; C2-C3-O5-C6 171°; C3-O5-C6-C7 -173°; O5-C6-C7-C8 -97°; C7-C8-C9-C10 35°, 0.00
- 2: C1-C2-C3-Cl4 -125°; C2-C3-O5-C6 167°; C3-O5-C6-C7 -178°; O5-C6-C7-C8 94°; C7-C8-C9-C10 -38°, 0.29
- 3: C1-C2-C3-Cl4 112°; C2-C3-O5-C6 173°; C3-O5-C6-C7 -67°; O5-C6-C7-C8 131°; C7-C8-C9-C10 41°, 0.52
- 4: C1-C2-C3-Cl4 111°; C2-C3-O5-C6 172°; C3-O5-C6-C7 -70°; O5-C6-C7-C8 112°; C7-C8-C9-C10 49°, 0.71
- 5: C1-C2-C3-Cl4 117°; C2-C3-O5-C6 174°; C3-O5-C6-C7 -59°; O5-C6-C7-C8 -28°; C7-C8-C9-C10 146°, 1.12

### OB(O)c1ccc(/N=N/[C@@H]2C[C@H]3CCCC[C@@H]32)cc1

- 1: H20-O1-B2-O3 0°; O1-B2-O3-H21 0°; O1-B2-C4-C5 0°; C6-C7-N8-N9 -177°; N8-N9-C10-C11 -133°; C11 on C12 equatorial; C10 on C17 equatorial, 0.00
- 2: H20-O1-B2-O3 175°; O1-B2-O3-H21 175°; O1-B2-C4-C5 151°; C6-C7-N8-N9 -3°; N8-N9-C10-C11 -135°; C11 on C12 equatorial; C10 on C17 equatorial, 0.63
- 3: H20-O1-B2-O3 -175°; O1-B2-O3-H21 -175°; O1-B2-C4-C5 -151°; C6-C7-N8-N9 177°; N8-N9-C10-C11 -135°; C11 on C12 equatorial; C10 on C17 equatorial, 0.63
- 4: H20-O1-B2-O3 -175°; O1-B2-O3-H21 -175°; O1-B2-C4-C5 30°; C6-C7-N8-N9 -168°; N8-N9-C10-C11 0°, 6.18

### Cc1c(SCn2cnnc2)ncnc1P(C)C

- 1: C2-C3-S4-C5 -177°; C3-S4-C5-N6 86°; S4-C5-N6-C7 -91°; N13-C14-P15-C16 -108°, 0.00
- 2: C2-C3-S4-C5 -174°; C3-S4-C5-N6 83°; S4-C5-N6-C7 79°; N13-C14-P15-C16 108°, 0.08
- 3: C2-C3-S4-C5 -175°; C3-S4-C5-N6 84°; S4-C5-N6-C7 82°; N13-C14-P15-C16 47°, 0.62
- 4: C2-C3-S4-C5 174°; C3-S4-C5-N6 -79°; S4-C5-N6-C7 106°; N13-C14-P15-C16 55°, 0.65

### CO[C@@]1([C@@H](C)c2ncsn2)[C@@H]2CC[C@H](Cl)C[C@@H]21

- 1: C1-O2-C3-C4 77°; O2-C3-C4-C5 -76°; C3-C4-C6-N7 70°, 0.00
- 2: C1-O2-C3-C4 98°; O2-C3-C4-C5 -67°; C3-C4-C6-N7 -95°, 1.01
- 3: C1-O2-C3-C4 -81°; O2-C3-C4-C5 -57°; C3-C4-C6-N7 58°, 1.32
- 4: C1-O2-C3-C4 -79°; O2-C3-C4-C5 -56°; C3-C4-C6-N7 -119°, 2.10
- 5: C1-O2-C3-C4 98°; O2-C3-C4-C5 -48°; C3-C4-C6-N7 125°, 2.50

### CO[C@@]1([C@@H](C)c2ncsn2)[C@@H]2C[C@H](Cl)CC[C@@H]21

- 1: C1-O2-C3-C4 -80°; O2-C3-C4-C5 -58°; C3-C4-C6-N7 58°, 0.00
- 2: C1-O2-C3-C4 -80°; O2-C3-C4-C5 -57°; C3-C4-C6-N7 59°, 0.05
- 3: C1-O2-C3-C4 -77°; O2-C3-C4-C5 -56°; C3-C4-C6-N7 -122°, 0.80
- 4: C1-O2-C3-C4 78°; O2-C3-C4-C5 69°; C3-C4-C6-N7 -104°, 1.47